**Electron affinities of radicals, computed (gas phase, 298.15 K, machine-learned potential, ±0.5 kcal/mol)**

{"radical": "NC([CH]C(=O)O)CS", "anion": "NC([CH-]C(=O)O)CS", "electron_affinity_kcal_per_mol": 52.1}
{"radical": "NC(C[S])CC(=O)O", "anion": "NC(C[S-])CC(=O)O", "electron_affinity_kcal_per_mol": 66.3}
{"radical": "NC(CS)CC([O])=O", "anion": "NC(CS)CC(=O)[O-]", "electron_affinity_kcal_per_mol": 87.6}